Calculated electron affinities of radicals (gas phase, 298.15 K, machine-learned potential, ±0.5 kcal/mol):

radical: anion, electron affinity (kcal/mol)
CCNC(=O)N[CH]C(N)=O: CCNC(=O)N[CH-]C(N)=O, 36.6
CCNC(=O)NC[NH]: CCNC(=O)NC[NH-], 42.4
CCNC(=O)N[CH]C=O: CCNC(=O)N[CH-]C=O, 46.0
CC[N]C(=O)NCN: CC[N-]C(=O)NCN, 57.7
CCNC(=O)[N]CCc1ccccc1: CCNC(=O)[N-]CCc1ccccc1, 58.3
CCNC(=O)[N]CN: CCNC(=O)[N-]CN, 58.5
CC[N]C(=O)NCCc1ccccc1: CC[N-]C(=O)NCCc1ccccc1, 59.1
CC[N]C(=O)NCC=O: CC[N-]C(=O)NCC=O, 62.0
CCNC(=O)[N]CC=O: CCNC(=O)[N-]CC=O, 64.8
CC[N]C(=O)NCC(N)=O: CC[N-]C(=O)NCC(N)=O, 66.8
CCNC(=O)[N]CC(N)=O: CCNC(=O)[N-]CC(N)=O, 66.9
CCNC(=O)NCC([NH])=O: CCNC(=O)NCC([NH-])=O, 80.5